Reaction enthalpies from bond strengths (calculated, gas phase, 298.15 K, bond dissociation enthalpies in kcal/mol, machine-learned potential, ±0.5 kcal/mol)

NC1=CC1c1ccco1 + Br (hydrogen bromide) -> NBr + C1=CC1c1ccco1
Broken: N-C in NC1=CC1c1ccco1 99.3, Br-H in Br (hydrogen bromide) 87.2
Formed: N-Br in NBr 52.1, C-H in C1=CC1c1ccco1 105.4
ΔH = 186.5 - 157.5 = 29.0 kcal/mol